Conformers, calculated (isolated molecules, atoms numbered as in the SMILES, hydrogens last, machine-learned potential, ±0.1 kcal/mol)

CC(C)(C)[C@@H]1CC[C@@H]1C1CCC1:

conformer: shape, ΔE (kcal/mol)
- 1: C1-C2-C5-C6 176°; C7-C8-C9-C10 171°, 0.00
- 2: C1-C2-C5-C6 53°; C7-C8-C9-C10 74°, 1.09
- 3: C1-C2-C5-C6 171°; C7-C8-C9-C10 -37°, 2.26
- 4: C1-C2-C5-C6 54°; C7-C8-C9-C10 -33°, 2.50
- 5: C1-C2-C5-C6 43°; C7-C8-C9-C10 69°, 4.82

CC(C)(C)[C@@H]1CC[C@H]1C1CCC1:

- 1: C1-C2-C5-C6 59°; C7-C8-C9-C10 -63°, 0.00
- 2: C1-C2-C5-C6 173°; C7-C8-C9-C10 57°, 0.99
- 3: C1-C2-C5-C6 -70°; C7-C8-C9-C10 -64°, 0.99
- 4: C1-C2-C5-C6 -64°; C7-C8-C9-C10 42°, 1.12
- 5: C1-C2-C5-C6 -169°; C7-C8-C9-C10 -166°, 2.23

CC(C)(C)[C@@H]1CC[C@@H]1C=O:

- 1: C1-C2-C5-C6 -71°; C7-C8-C9-O10 145°, 0.00
- 2: C1-C2-C5-C6 -71°; C7-C8-C9-O10 -4°, 0.51
- 3: C1-C2-C5-C6 52°; C7-C8-C9-O10 159°, 1.92

CC(C)(C)[C@@H]1CC[C@H]1C=O:

- 1: C1-C2-C5-C6 176°; C7-C8-C9-O10 -133°, 0.00
- 2: C1-C2-C5-C6 -66°; C7-C8-C9-O10 8°, 0.39
- 3: C1-C2-C5-C6 -70°; C7-C8-C9-O10 -3°, 0.77

CC(C)(C)[C@@H]1CC[C@@H]1CO:

- 1: C1-C2-C5-C6 55°; C7-C8-C9-O10 -177°; C8-C9-O10-H28 -62°, 0.00
- 2: C1-C2-C5-C6 173°; C7-C8-C9-O10 74°; C8-C9-O10-H28 -56°, 0.14
- 3: C1-C2-C5-C6 177°; C7-C8-C9-O10 -39°; C8-C9-O10-H28 -73°, 1.08
- 4: C1-C2-C5-C6 -71°; C7-C8-C9-O10 62°; C8-C9-O10-H28 58°, 1.71
- 5: C1-C2-C5-C6 172°; C7-C8-C9-O10 172°; C8-C9-O10-H28 -176°, 1.74

CC(C)(C)[C@@H]1CC[C@H]1OC(F)(F)F:

- 1: C1-C2-C5-C6 -66°; C7-C8-O9-C10 -89°; C8-O9-C10-F11 176°, 0.00
- 2: C1-C2-C5-C6 -67°; C7-C8-O9-C10 28°; C8-O9-C10-F11 53°, 2.36
- 3: C1-C2-C5-C6 51°; C7-C8-O9-C10 -173°; C8-O9-C10-F11 58°, 2.77